## Calculated conformers (isolated molecules, atoms numbered as in the SMILES, hydrogens last, ±0.004 eV)

### O=[N+]([O-])[C@@]1(CCc2ccccc2)C[C@H]2CCCN[C@H]2C1

conformer,shape,ΔE (eV)
1,O1-N2-C4-C5 161°; N2-C4-C5-C6 -66°; C4-C5-C6-C7 177°; C5-C6-C7-C8 96°; C13 on C14 axial; C20 on C19 equatorial; hydrogen bond N18-H···O1 2.23 Å,0.000
2,O1-N2-C4-C5 -153°; N2-C4-C5-C6 60°; C4-C5-C6-C7 -179°; C5-C6-C7-C8 -98°; C13 on C14 axial; C20 on C19 equatorial; hydrogen bond N18-H···O1 2.28 Å,0.021
3,O1-N2-C4-C5 29°; N2-C4-C5-C6 60°; C4-C5-C6-C7 178°; C5-C6-C7-C8 80°; C13 on C14 axial; C20 on C19 equatorial; hydrogen bond N18-H···O3 2.29 Å,0.022
4,O1-N2-C4-C5 48°; N2-C4-C5-C6 50°; C4-C5-C6-C7 63°; C5-C6-C7-C8 75°; C13 on C14 axial; C20 on C19 equatorial,0.031

### O=[N+]([O-])[C@@]1(CCc2ccccc2)CCSN1

conformer,shape,ΔE (eV)
1,O1-N2-C4-C5 114°; N2-C4-C5-C6 -61°; C4-C5-C6-C7 -178°; C5-C6-C7-C8 -93°; hydrogen bond N16-H···O1 2.07 Å,0.000
2,O1-N2-C4-C5 113°; N2-C4-C5-C6 -53°; C4-C5-C6-C7 -63°; C5-C6-C7-C8 113°,0.024
3,O1-N2-C4-C5 -94°; N2-C4-C5-C6 54°; C4-C5-C6-C7 66°; C5-C6-C7-C8 60°; hydrogen bond N16-H···O3 2.17 Å,0.029
4,O1-N2-C4-C5 84°; N2-C4-C5-C6 60°; C4-C5-C6-C7 178°; C5-C6-C7-C8 93°; hydrogen bond N16-H···O1 2.17 Å,0.057
5,O1-N2-C4-C5 83°; N2-C4-C5-C6 57°; C4-C5-C6-C7 171°; C5-C6-C7-C8 24°; hydrogen bond N16-H···O1 2.16 Å,0.115

### O=[N+]([O-])[C@@]1(CNc2cccc(C(F)(F)F)c2)CCSC1

conformer,shape,ΔE (eV)
1,O1-N2-C4-C5 75°; N2-C4-C5-N6 -69°; C4-C5-N6-C7 179°; C5-N6-C7-C8 -164°; C10-C11-C12-F13 -94°; hydrogen bond N6-H···O1 2.14 Å,0.000
2,O1-N2-C4-C5 64°; N2-C4-C5-N6 53°; C4-C5-N6-C7 73°; C5-N6-C7-C8 -146°; C10-C11-C12-F13 14°,0.003
3,O1-N2-C4-C5 75°; N2-C4-C5-N6 -69°; C4-C5-N6-C7 179°; C5-N6-C7-C8 17°; C10-C11-C12-F13 -35°; hydrogen bond N6-H···O1 2.14 Å,0.018
4,O1-N2-C4-C5 83°; N2-C4-C5-N6 64°; C4-C5-N6-C7 -176°; C5-N6-C7-C8 165°; C10-C11-C12-F13 -22°; hydrogen bond N6-H···O3 2.27 Å,0.021
5,O1-N2-C4-C5 76°; N2-C4-C5-N6 -67°; C4-C5-N6-C7 -77°; C5-N6-C7-C8 -42°; C10-C11-C12-F13 93°,0.036

### O=[N+]([O-])[C@@]1(CO)CCOc2ncsc21

conformer,shape,ΔE (eV)
1,O1-N2-C4-C5 -23°; N2-C4-C5-O6 -59°; C4-C5-O6-H17 78°; hydrogen bond O6-H···O1 2.27 Å,0.000
2,O1-N2-C4-C5 -22°; N2-C4-C5-O6 71°; C4-C5-O6-H17 -68°; hydrogen bond O6-H···O1 2.09 Å,0.016
3,O1-N2-C4-C5 57°; N2-C4-C5-O6 63°; C4-C5-O6-H17 -158°,0.027
4,O1-N2-C4-C5 124°; N2-C4-C5-O6 -60°; C4-C5-O6-H17 171°,0.070
5,O1-N2-C4-C5 178°; N2-C4-C5-O6 -66°; C4-C5-O6-H17 75°; hydrogen bond O6-H···O3 2.17 Å,0.083